Effects of one substituent (computed, gas phase, 298.15 K, machine-learned potential, ±3 kJ/mol):

Bond dissociation enthalpy

substituent: molecule, product, bond dissociation enthalpy (kJ/mol)
mercapto: CC(C)C(S)NC(=O)c1ccccc1, CC(C)C([NH])S + O=[C]c1ccccc1, 395
fluoro: CC(C)C(F)NC(=O)c1ccccc1, CC(C)C([NH])F + O=[C]c1ccccc1, 399
bromo: CC(C)C(Br)NC(=O)c1ccccc1, CC(C)C([NH])Br + O=[C]c1ccccc1, 399
chloro: CC(C)C(Cl)NC(=O)c1ccccc1, CC(C)C([NH])Cl + O=[C]c1ccccc1, 400
methylthio: CSC(NC(=O)c1ccccc1)C(C)C, CSC([NH])C(C)C + O=[C]c1ccccc1, 402
H: CC(C)CNC(=O)c1ccccc1, CC(C)C[NH] + O=[C]c1ccccc1, 403
nitro: CC(C)C(NC(=O)c1ccccc1)[N+](=O)[O-], CC(C)C([NH])[N+](=O)[O-] + O=[C]c1ccccc1, 404
cyano: CC(C)C(C#N)NC(=O)c1ccccc1, CC(C)C([NH])C#N + O=[C]c1ccccc1, 404
carbamoyl: CC(C)C(NC(=O)c1ccccc1)C(N)=O, CC(C)C([NH])C(N)=O + O=[C]c1ccccc1, 405
methyl: CC(C)C(C)NC(=O)c1ccccc1, CC(C)C(C)[NH] + O=[C]c1ccccc1, 405
vinyl: C=CC(NC(=O)c1ccccc1)C(C)C, C=CC([NH])C(C)C + O=[C]c1ccccc1, 405
ethynyl: C#CC(NC(=O)c1ccccc1)C(C)C, C#CC([NH])C(C)C + O=[C]c1ccccc1, 405
ethyl: CCC(NC(=O)c1ccccc1)C(C)C, CCC([NH])C(C)C + O=[C]c1ccccc1, 405
acetoxy: CC(=O)OC(NC(=O)c1ccccc1)C(C)C, CC(=O)OC([NH])C(C)C + O=[C]c1ccccc1, 405
amino: CC(C)C(N)NC(=O)c1ccccc1, CC(C)C([NH])N + O=[C]c1ccccc1, 407
trifluoromethyl: CC(C)C(NC(=O)c1ccccc1)C(F)(F)F, CC(C)C([NH])C(F)(F)F + O=[C]c1ccccc1, 408
carboxy: CC(C)C(NC(=O)c1ccccc1)C(=O)O, CC(C)C([NH])C(=O)O + O=[C]c1ccccc1, 408
cyclopropyl: CC(C)C(NC(=O)c1ccccc1)C1CC1, CC(C)C([NH])C1CC1 + O=[C]c1ccccc1, 408
hydroxymethyl: CC(C)C(CO)NC(=O)c1ccccc1, CC(C)C([NH])CO + O=[C]c1ccccc1, 408
isopropyl: CC(C)C(NC(=O)c1ccccc1)C(C)C, CC(C)C([NH])C(C)C + O=[C]c1ccccc1, 408
acetamido: CC(=O)NC(NC(=O)c1ccccc1)C(C)C, CC(=O)NC([NH])C(C)C + O=[C]c1ccccc1, 408
methoxy: COC(NC(=O)c1ccccc1)C(C)C, COC([NH])C(C)C + O=[C]c1ccccc1, 409
formyl: CC(C)C(C=O)NC(=O)c1ccccc1, CC(C)C([NH])C=O + O=[C]c1ccccc1, 409
dimethylamino: CC(C)C(NC(=O)c1ccccc1)N(C)C, CC(C)C([NH])N(C)C + O=[C]c1ccccc1, 409
methoxycarbonyl: COC(=O)C(NC(=O)c1ccccc1)C(C)C, COC(=O)C([NH])C(C)C + O=[C]c1ccccc1, 410
hydroxy: CC(C)C(O)NC(=O)c1ccccc1, CC(C)C([NH])O + O=[C]c1ccccc1, 410
aminomethyl: CC(C)C(CN)NC(=O)c1ccccc1, CC(C)C([NH])CN + O=[C]c1ccccc1, 410
tert-butyl: CC(C)C(NC(=O)c1ccccc1)C(C)(C)C, CC(C)C([NH])C(C)(C)C + O=[C]c1ccccc1, 411
acetyl: CC(=O)C(NC(=O)c1ccccc1)C(C)C, CC(=O)C([NH])C(C)C + O=[C]c1ccccc1, 411
methylsulfonyl: CC(C)C(NC(=O)c1ccccc1)S(C)(=O)=O, CC(C)C([NH])S(C)(=O)=O + O=[C]c1ccccc1, 414

substituent: molecule, product, bond dissociation enthalpy (kJ/mol)
isopropenyl: C=C(C)CC(=O)c1ccc([N+](=O)[O-])cc1, C=C(C)[CH]C(=O)c1ccc([N+](=O)[O-])cc1 + [H], 350
acetoxy: CC(=O)OCC(=O)c1ccc([N+](=O)[O-])cc1, CC(=O)O[CH]C(=O)c1ccc([N+](=O)[O-])cc1 + [H], 378
cyclobutyl: O=C(CC1CCC1)c1ccc([N+](=O)[O-])cc1, O=C([CH]C1CCC1)c1ccc([N+](=O)[O-])cc1 + [H], 380
carboxy: O=C(O)CC(=O)c1ccc([N+](=O)[O-])cc1, O=C(O)[CH]C(=O)c1ccc([N+](=O)[O-])cc1 + [H], 384
dihydroxyboryl: O=C(CB(O)O)c1ccc([N+](=O)[O-])cc1, O=C([CH]B(O)O)c1ccc([N+](=O)[O-])cc1 + [H], 385
H: CC(=O)c1ccc([N+](=O)[O-])cc1, [CH2]C(=O)c1ccc([N+](=O)[O-])cc1 + [H], 404

Oxime formation with NO

substituent: molecule, product, reaction enthalpy (kJ/mol)
nitro: O=C(CC1CC1)C[N+](=O)[O-], O=[N+]([O-])CC(CC1CC1)=NO + O, -53
bromo: O=C(CBr)CC1CC1, ON=C(CBr)CC1CC1 + O, -52
chloro: O=C(CCl)CC1CC1, ON=C(CCl)CC1CC1 + O, -52
trifluoromethyl: O=C(CC1CC1)CC(F)(F)F, ON=C(CC1CC1)CC(F)(F)F + O, -51
azido: [N-]=[N+]=NCC(=O)CC1CC1, [N-]=[N+]=NCC(CC1CC1)=NO + O, -51
methoxy: COCC(=O)CC1CC1, COCC(CC1CC1)=NO + O, -51
carbamoyl: NC(=O)CC(=O)CC1CC1, NC(=O)CC(CC1CC1)=NO + O, -50
dimethoxyphosphoryl: COP(=O)(CC(=O)CC1CC1)OC, COP(=O)(CC(CC1CC1)=NO)OC + O, -49
cyano: N#CCC(=O)CC1CC1, N#CCC(CC1CC1)=NO + O, -49
carboxy: O=C(O)CC(=O)CC1CC1, O=C(O)CC(CC1CC1)=NO + O, -49
dimethylamino: CN(C)CC(=O)CC1CC1, CN(C)CC(CC1CC1)=NO + O, -49
methylsulfonyl: CS(=O)(=O)CC(=O)CC1CC1, CS(=O)(=O)CC(CC1CC1)=NO + O, -48
fluoro: O=C(CF)CC1CC1, ON=C(CF)CC1CC1 + O, -48
methoxycarbonyl: COC(=O)CC(=O)CC1CC1, COC(=O)CC(CC1CC1)=NO + O, -48
vinyl: C=CCC(=O)CC1CC1, C=CCC(CC1CC1)=NO + O, -47
mercapto: O=C(CS)CC1CC1, ON=C(CS)CC1CC1 + O, -47
propynyl: CC#CCC(=O)CC1CC1, CC#CCC(CC1CC1)=NO + O, -46
H: CC(=O)CC1CC1, CC(CC1CC1)=NO + O, -46
ethynyl: C#CCC(=O)CC1CC1, C#CCC(CC1CC1)=NO + O, -46
benzyl: O=C(CCc1ccccc1)CC1CC1, ON=C(CCc1ccccc1)CC1CC1 + O, -46
methylthio: CSCC(=O)CC1CC1, CSCC(CC1CC1)=NO + O, -46
phenyl: O=C(Cc1ccccc1)CC1CC1, ON=C(Cc1ccccc1)CC1CC1 + O, -46
cyclopropyl: O=C(CC1CC1)CC1CC1, ON=C(CC1CC1)CC1CC1 + O, -46
4-methoxyphenyl: COc1ccc(CC(=O)CC2CC2)cc1, COc1ccc(CC(CC2CC2)=NO)cc1 + O, -45
acetoxy: CC(=O)OCC(=O)CC1CC1, CC(=O)OCC(CC1CC1)=NO + O, -45
tert-butyl: CC(C)(C)CC(=O)CC1CC1, CC(C)(C)CC(CC1CC1)=NO + O, -44
isopropyl: CC(C)CC(=O)CC1CC1, CC(C)CC(CC1CC1)=NO + O, -44
methyl: CCC(=O)CC1CC1, CCC(CC1CC1)=NO + O, -43
ethyl: CCCC(=O)CC1CC1, CCCC(CC1CC1)=NO + O, -43
hydroperoxy: O=C(COO)CC1CC1, ON=C(COO)CC1CC1 + O, -42
acetamido: CC(=O)NCC(=O)CC1CC1, CC(=O)NCC(CC1CC1)=NO + O, -41
amino: NCC(=O)CC1CC1, NCC(CC1CC1)=NO + O, -41
aminomethyl: NCCC(=O)CC1CC1, NCCC(CC1CC1)=NO + O, -39
hydroxymethyl: O=C(CCO)CC1CC1, OCCC(CC1CC1)=NO + O, -38
hydroxy: O=C(CO)CC1CC1, OCC(CC1CC1)=NO + O, -37